## Proton affinities (calculated, isolated molecules, 298.15 K, from a machine-learned potential, ±0.5 kcal/mol)

### COC(C)CCC=O

ion formed	atom	proton affinity (kcal/mol)
C[OH+]C(C)CCC=O	O	214.6

### COC(C)CCCO

ion formed	atom	proton affinity (kcal/mol)
C[OH+]C(C)CCCO	O	217.7

### COC(C)CCCl

ion formed	atom	proton affinity (kcal/mol)
C[OH+]C(C)CCCl	O	201.6

### COC(C)CCN(C)C

ion formed	atom	proton affinity (kcal/mol)
COC(C)CC[NH+](C)C	N	241.2

### COC(C)CCSC

ion formed	atom	proton affinity (kcal/mol)
C[OH+]C(C)CCSC	O	213.5
COC(C)CC[SH+]C	S	212.7

### COC(C)CC[N+](=O)[O-]

ion formed	atom	proton affinity (kcal/mol)
C[OH+]C(C)CC[N+](=O)[O-]	O	204.7

### COCCC(C)C1CC1

ion formed	atom	proton affinity (kcal/mol)
C[OH+]CCC(C)C1CC1	O	204.8

### COCCC(C)CN

ion formed	atom	proton affinity (kcal/mol)
COCCC(C)C[NH3+]	N	234.9

### COCCC(C)Cl

ion formed	atom	proton affinity (kcal/mol)
C[OH+]CCC(C)Cl	O	200.4

### COCCC(C)N(C)C

ion formed	atom	proton affinity (kcal/mol)
COCCC(C)[NH+](C)C	N	241.0

### COCCC(C)N=[N+]=[N-]

ion formed	atom	proton affinity (kcal/mol)
C[OH+]CCC(C)N=[N+]=[N-]	O	208.9

### COCCC(C)SC

ion formed	atom	proton affinity (kcal/mol)
C[OH+]CCC(C)SC	O	212.4
COCCC(C)[SH+]C	S	210.0